## Computed effects of one substituent (isolated molecules, 298.15 K, ±2 kJ/mol)

### Bond dissociation enthalpy

substituent: molecule, product, bond dissociation enthalpy (kJ/mol)
trifluoromethyl: NC(CF)CC(F)(F)F, N[C](CF)CC(F)(F)F + [H], 379.2
cyclopropyl: NC(CF)CC1CC1, N[C](CF)CC1CC1 + [H], 380.5
ethyl: CCCC(N)CF, CCC[C](N)CF + [H], 382.6
amino: NCC(N)CF, NC[C](N)CF + [H], 376.5
methoxy: COCC(N)CF, COC[C](N)CF + [H], 378.7

substituent: molecule, product, bond dissociation enthalpy (kJ/mol)
carboxy: O=C(O)CCCO[N+](=O)[O-], [CH2]C(=O)O + [CH2]CO[N+](=O)[O-], 366.1
acetoxy: CC(=O)OCCCO[N+](=O)[O-], [CH2]OC(C)=O + [CH2]CO[N+](=O)[O-], 378.6
methoxy: COCCCO[N+](=O)[O-], [CH2]OC + [CH2]CO[N+](=O)[O-], 369.2
tert-butyl: CC(C)(C)CCCO[N+](=O)[O-], [CH2]C(C)(C)C + [CH2]CO[N+](=O)[O-], 377.1
methylthio: CSCCCO[N+](=O)[O-], [CH2]SC + [CH2]CO[N+](=O)[O-], 346.4

### Proton affinity

substituent: molecule, product, proton affinity (kJ/mol)
hydroxymethyl: C=CCOC(C=C)CO, C=CC[OH+]C(C=C)CO, 862.8
nitro: C=CCOC(C=C)[N+](=O)[O-], C=CC[OH+]C(C=C)[N+](=O)[O-], 784.9
trifluoromethoxy: C=CCOC(C=C)OC(F)(F)F, C=CC[OH+]C(C=C)OC(F)(F)F, 790.2
allyl: C=CCOC(C=C)CC=C, C=CC[OH+]C(C=C)CC=C, 857.0
methoxy: C=CCOC(C=C)OC, C=CC[OH+]C(C=C)OC, 831.8